## Bond strengths, computed (gas phase, 298.15 K, ±3 kJ/mol)

### CCOc1nonc1O

bond	radicals formed	bond dissociation enthalpy (kJ/mol)
C-C	methyl radical ([CH3]) + [CH2]Oc1nonc1O	382.8
C-O	ethyl radical ([CH2]C) + [O]c1nonc1O	296.5
C-O	CC[O] + Oc1[c]non1	458.2
C-O	CCOc1[c]non1 + hydroxyl radical ([OH])	490.8
C-H	[CH2]COc1nonc1O + hydrogen atom ([H])	432.7
C-H	C[CH]Oc1nonc1O + hydrogen atom ([H])	411.6
O-H	CCOc1nonc1[O] + hydrogen atom ([H])	375.9

### CCOc1scc2c(OC(CNC(C)=O)OC)cc(O)c(CC)c12

bond	radicals formed	bond dissociation enthalpy (kJ/mol)
C-C	methyl radical ([CH3]) + [CH2]Oc1scc2c(OC(CNC(C)=O)OC)cc(O)c(CC)c12	370.1
C-O	ethyl radical ([CH2]C) + CCc1c(O)cc(OC(CNC(C)=O)OC)c2csc([O])c12	159.8
C-O	CC[O] + CCc1c(O)cc(OC(CNC(C)=O)OC)c2cs[c]c12	422.1
C-O	CCOc1scc2[c]cc(O)c(CC)c12 + COC([O])CNC(C)=O	427.0
C-O	CCOc1scc2c([O])cc(O)c(CC)c12 + CO[CH]CNC(C)=O	237.4
C-C	CCOc1scc2c(O[CH]OC)cc(O)c(CC)c12 + [CH2]NC(C)=O	357.2
C-N	[CH2]C(OC)Oc1cc(O)c(CC)c2c(OCC)scc12 + CC([NH])=O	415.4
C-N	CCOc1scc2c(OC(C[NH])OC)cc(O)c(CC)c12 + acetyl radical (C[C]=O)	413.1
C-C	CCOc1scc2c(OC(CN[C]=O)OC)cc(O)c(CC)c12 + methyl radical ([CH3])	373.0
C-O	CCOc1scc2c(O[CH]CNC(C)=O)cc(O)c(CC)c12 + methoxy radical (C[O])	381.6
C-O	CCOc1scc2c(OC([O])CNC(C)=O)cc(O)c(CC)c12 + methyl radical ([CH3])	346.2
C-O	CCOc1scc2c(OC(CNC(C)=O)OC)c[c]c(CC)c12 + hydroxyl radical ([OH])	460.1
C-C	CCOc1scc2c(OC(CNC(C)=O)OC)cc(O)[c]c12 + ethyl radical ([CH2]C)	436.7
C-C	[CH2]c1c(O)cc(OC(CNC(C)=O)OC)c2csc(OCC)c12 + methyl radical ([CH3])	301.4
C-H	[CH2]COc1scc2c(OC(CNC(C)=O)OC)cc(O)c(CC)c12 + hydrogen atom ([H])	424.3
C-H	C[CH]Oc1scc2c(OC(CNC(C)=O)OC)cc(O)c(CC)c12 + hydrogen atom ([H])	400.5
C-H	CCOc1s[c]c2c(OC(CNC(C)=O)OC)cc(O)c(CC)c12 + hydrogen atom ([H])	469.1
C-H	CCOc1scc2c(O[C](CNC(C)=O)OC)cc(O)c(CC)c12 + hydrogen atom ([H])	408.7
C-H	CCOc1scc2c(OC([CH]NC(C)=O)OC)cc(O)c(CC)c12 + hydrogen atom ([H])	400.2
N-H	CCOc1scc2c(OC(C[N]C(C)=O)OC)cc(O)c(CC)c12 + hydrogen atom ([H])	458.4
C-H	[CH2]C(=O)NCC(OC)Oc1cc(O)c(CC)c2c(OCC)scc12 + hydrogen atom ([H])	411.4
C-H	[CH2]OC(CNC(C)=O)Oc1cc(O)c(CC)c2c(OCC)scc12 + hydrogen atom ([H])	410.8
C-H	CCOc1scc2c(OC(CNC(C)=O)OC)[c]c(O)c(CC)c12 + hydrogen atom ([H])	475.6
O-H	CCOc1scc2c(OC(CNC(C)=O)OC)cc([O])c(CC)c12 + hydrogen atom ([H])	312.6
C-H	C[CH]c1c(O)cc(OC(CNC(C)=O)OC)c2csc(OCC)c12 + hydrogen atom ([H])	361.1
C-H	[CH2]Cc1c(O)cc(OC(CNC(C)=O)OC)c2csc(OCC)c12 + hydrogen atom ([H])	424.2